**Computed enthalpies of isomers (isolated molecules, 298.15 K)**

C9H16 (±0.008 eV):

| isomer | ΔH relative to the lowest isomer listed (eV) |
| --- | --- |
| CC(C)/C=C\CC1CC1 | 0.060 |
| CC(C)/C=C/CC1CC1 | 0.000 |

C5H10O3S (±0.018 eV):

| isomer | ΔH relative to the lowest isomer listed (eV) |
| --- | --- |
| C[S@](=O)[C@@H](CO)CC=O | 1.267 |
| C[S@](=O)C[C@@H](C=O)CO | 1.257 |
| C=C[C@H](C)OS(C)(=O)=O | 0.943 |
| COC(=O)C[C@H](S)CO | 0.124 |
| CC(=O)O[C@H](CO)CS | 0.000 |